Proton affinities (calculated, isolated molecules, 298.15 K, ±0.02 eV)

CC=C(C)c1ccc(N)cc1:

ion formed	atom	proton affinity (eV)
CC=C(C)c1ccc([NH3+])cc1	N	9.260

CCC(C)=CCCO:

ion formed	atom	proton affinity (eV)
CCC(C)=CCC[OH2+]	O	8.527

CCC(C)=Cc1ccncc1:

ion formed	atom	proton affinity (eV)
CCC(C)=Cc1cc[nH+]cc1	N	10.013

CCC=C(C)NC(C)=O:

ion formed	atom	proton affinity (eV)
CCC=C(C)NC(C)=[OH+]	O	9.444

COC(=O)C(C)=CC(C)(C)C:

ion formed	atom	proton affinity (eV)
COC(=[OH+])C(C)=CC(C)(C)C	O	8.968